Bond dissociation enthalpies, calculated (gas phase, 298.15 K, from a machine-learned potential, ±2 kJ/mol)

N#Cc1cnc(C(N)=O)cn1:

{"bond": "C-C", "radicals_formed": "N#Cc1cn[c]cn1 + N[C]=O", "bond_dissociation_enthalpy_kj_per_mol": 414}
{"bond": "C-N", "radicals_formed": "N#Cc1cnc([C]=O)cn1 + [NH2] (amino radical)", "bond_dissociation_enthalpy_kj_per_mol": 443}
{"bond": "C-H", "radicals_formed": "N#Cc1[c]nc(C(N)=O)cn1 + [H] (hydrogen atom)", "bond_dissociation_enthalpy_kj_per_mol": 459}
{"bond": "C-H", "radicals_formed": "N#Cc1cnc(C(N)=O)[c]n1 + [H] (hydrogen atom)", "bond_dissociation_enthalpy_kj_per_mol": 464}
{"bond": "N-H", "radicals_formed": "N#Cc1cnc(C([NH])=O)cn1 + [H] (hydrogen atom)", "bond_dissociation_enthalpy_kj_per_mol": 492}
{"bond": "C-C", "radicals_formed": "[C]#N + NC(=O)c1cn[c]cn1", "bond_dissociation_enthalpy_kj_per_mol": 521}

C#Cc1cccc(CCCO)c1:

{"bond": "C-C", "radicals_formed": "C#Cc1cccc([CH2])c1 + [CH2]CO", "bond_dissociation_enthalpy_kj_per_mol": 329}
{"bond": "C-C", "radicals_formed": "C#Cc1cccc(C[CH2])c1 + [CH2]O", "bond_dissociation_enthalpy_kj_per_mol": 367}
{"bond": "C-H", "radicals_formed": "C#Cc1cccc([CH]CCO)c1 + [H] (hydrogen atom)", "bond_dissociation_enthalpy_kj_per_mol": 371}
{"bond": "C-O", "radicals_formed": "C#Cc1cccc(CC[CH2])c1 + [OH] (hydroxyl radical)", "bond_dissociation_enthalpy_kj_per_mol": 397}
{"bond": "C-H", "radicals_formed": "C#Cc1cccc(CC[CH]O)c1 + [H] (hydrogen atom)", "bond_dissociation_enthalpy_kj_per_mol": 398}
{"bond": "C-H", "radicals_formed": "C#Cc1cccc(C[CH]CO)c1 + [H] (hydrogen atom)", "bond_dissociation_enthalpy_kj_per_mol": 418}
{"bond": "C-C", "radicals_formed": "C#Cc1c[c]ccc1 + [CH2]CCO", "bond_dissociation_enthalpy_kj_per_mol": 435}
{"bond": "O-H", "radicals_formed": "C#Cc1cccc(CCC[O])c1 + [H] (hydrogen atom)", "bond_dissociation_enthalpy_kj_per_mol": 439}
{"bond": "C-H", "radicals_formed": "C#Cc1c[c]cc(CCCO)c1 + [H] (hydrogen atom)", "bond_dissociation_enthalpy_kj_per_mol": 471}
{"bond": "C-H", "radicals_formed": "C#Cc1cc[c]c(CCCO)c1 + [H] (hydrogen atom)", "bond_dissociation_enthalpy_kj_per_mol": 471}
{"bond": "C-H", "radicals_formed": "C#Cc1[c]c(CCCO)ccc1 + [H] (hydrogen atom)", "bond_dissociation_enthalpy_kj_per_mol": 476}
{"bond": "C-H", "radicals_formed": "C#Cc1[c]ccc(CCCO)c1 + [H] (hydrogen atom)", "bond_dissociation_enthalpy_kj_per_mol": 477}
{"bond": "C-H", "radicals_formed": "[C]#Cc1cccc(CCCO)c1 + [H] (hydrogen atom)", "bond_dissociation_enthalpy_kj_per_mol": 545}
{"bond": "C-C", "radicals_formed": "[C]#C + OCCCc1c[c]ccc1", "bond_dissociation_enthalpy_kj_per_mol": 585}

O=C(O)c1cncc(S)c1:

{"bond": "S-H", "radicals_formed": "O=C(O)c1cncc([S])c1 + [H] (hydrogen atom)", "bond_dissociation_enthalpy_kj_per_mol": 342}
{"bond": "C-S", "radicals_formed": "O=C(O)c1c[c]cnc1 + [SH] (sulfanyl radical)", "bond_dissociation_enthalpy_kj_per_mol": 368}
{"bond": "C-C", "radicals_formed": "O=[C]O + Sc1c[c]cnc1", "bond_dissociation_enthalpy_kj_per_mol": 444}
{"bond": "C-H", "radicals_formed": "O=C(O)c1cn[c]c(S)c1 + [H] (hydrogen atom)", "bond_dissociation_enthalpy_kj_per_mol": 449}
{"bond": "C-H", "radicals_formed": "O=C(O)c1[c]ncc(S)c1 + [H] (hydrogen atom)", "bond_dissociation_enthalpy_kj_per_mol": 457}
{"bond": "C-O", "radicals_formed": "O=[C]c1cncc(S)c1 + [OH] (hydroxyl radical)", "bond_dissociation_enthalpy_kj_per_mol": 460}
{"bond": "O-H", "radicals_formed": "[O]C(=O)c1cncc(S)c1 + [H] (hydrogen atom)", "bond_dissociation_enthalpy_kj_per_mol": 463}
{"bond": "C-H", "radicals_formed": "O=C(O)c1[c]c(S)cnc1 + [H] (hydrogen atom)", "bond_dissociation_enthalpy_kj_per_mol": 477}